Proton affinities, calculated (gas phase, 298.15 K, ±0.5 kcal/mol):

C#CCNC(=O)c1cccc(C=C)c1

ion formed: atom | proton affinity (kcal/mol)
C#CCNC(=[OH+])c1cccc(C=C)c1: O | 216.2

O=C(O)c1ccc(CCl)s1

OC(=[OH+])c1ccc(CCl)s1: O | 197.0

O=C(CC1CC1)NCO

OCNC(=[OH+])CC1CC1: O | 212.8

CC(=O)Nc1coc(N)n1

CC(=O)Nc1coc(N)[nH+]1: N | 223.5
CC(=[OH+])Nc1coc(N)n1: O | 211.5
CC(=O)Nc1coc([NH3+])n1: N | 193.9

C#CC1CN(N)CCO1

C#CC1C[NH+](N)CCO1: N | 221.5
C#CC1CN([NH3+])CCO1: N | 211.2
C#CC1CN(N)CC[OH+]1: O | 194.2

NCc1csc(C(F)(F)F)n1

[NH3+]Cc1csc(C(F)(F)F)n1: N | 217.8
NCc1csc(C(F)(F)F)[nH+]1: N | 215.2

CSc1cnc(C(C)=O)nc1

CSc1cnc(C(C)=O)[nH+]c1: N | 222.0
CSc1cnc(C(C)=[OH+])nc1: O | 214.3
C[SH+]c1cnc(C(C)=O)nc1: S | 185.8

CSCC=NCBr

CSCC=[NH+]CBr: N | 216.6

CC(C)(CC(N)=O)c1noc(N(O)CN)n1

CC(C)(CC(N)=O)c1noc(N(O)CN)[nH+]1: N | 232.9
CC(C)(CC(N)=O)c1nc(N(O)CN)o[nH+]1: N | 227.0
CC(C)(CC(N)=O)c1noc(N(O)C[NH3+])n1: N | 226.3
CC(C)(CC(N)=[OH+])c1noc(N(O)CN)n1: O | 225.2
CC(C)(CC(N)=O)c1noc([NH+](O)CN)n1: N | 207.4

COC(=O)c1ccnc(Cc2ccccc2)c1

COC(=O)c1cc[nH+]c(Cc2ccccc2)c1: N | 230.1
COC(=[OH+])c1ccnc(Cc2ccccc2)c1: O | 199.9
C[OH+]C(=O)c1ccnc(Cc2ccccc2)c1: O | 178.0